Computed reaction energies (gas phase, 298.15 K, ±3 kJ/mol)

reaction: ΔH (kJ/mol) | Gibbs energy of reaction (kJ/mol)
Fc1ccc(Cc2ccccc2)s1 + ClCl (chlorine) ⇌ Fc1sc(Cc2ccccc2)cc1Cl + Cl (hydrogen chloride): -108.7 | -106.0
Fc1ccc(Cc2ccccc2)s1 + C (methane) ⇌ Cc1ccc(F)s1 + Cc1ccccc1 (toluene): 10.7 | -3.2
Fc1ccc(Cc2ccccc2)s1 + O[N+](=O)[O-] (nitric acid) ⇌ O=[N+]([O-])c1cc(Cc2ccccc2)sc1F + O (water): -105.1 | -98.4
Fc1ccc(Cc2ccccc2)s1 + O[N+](=O)[O-] (nitric acid) ⇌ O=[N+]([O-])c1cc(F)sc1Cc1ccccc1 + O (water): -121.2 | -114.1
CC(=O)c1cnccc1C1CC1 + O[N+](=O)[O-] (nitric acid) ⇌ CC(=O)c1cncc([N+](=O)[O-])c1C1CC1 + O (water): -101.8 | -96.1
CC(=O)c1cnccc1C1CC1 + CN (methylamine) ⇌ CN=C(C)c1cnccc1C1CC1 + O (water): -2.1 | 2.0
CC(=O)c1cnccc1C1CC1 + [H][H] (hydrogen) ⇌ CC(O)c1cnccc1C1CC1: -57.9 | -21.7
CC(=O)c1cnccc1C1CC1 + C#N (hydrogen cyanide) ⇌ CC(O)(C#N)c1cnccc1C1CC1: -32.8 | 16.8
O=C(O)CC(=O)CC(O)C(F)F + C (methane) ⇌ CC(F)F + O=C(O)CC(=O)CCO: 14.8 | 3.8
O=C(O)CC(=O)CC(O)C(F)F + C#N (hydrogen cyanide) ⇌ N#CC(O)(CC(=O)O)CC(O)C(F)F: -48.0 | 1.1
O=C(O)CC(=O)CC(O)C(F)F + NO (hydroxylamine) ⇌ O=C(O)CC(CC(O)C(F)F)=NO + O (water): -51.4 | -41.7
O=C(O)CC(=O)CC(O)C(F)F ⇌ O=C(O)CC(=O)C=CC(F)F + O (water): 59.8 | 9.8
CC(=O)OCNC(=O)NCC#N + O (water) ⇌ CC(=O)O (acetic acid) + N#CCNC(=O)NCO: 11.3 | 3.9
CC(=O)OCNC(=O)NCC#N + ClCl (chlorine) ⇌ CC(=O)OC(Cl)NC(=O)NCC#N + Cl (hydrogen chloride): -111.8 | -109.1
CC(=O)OCNC(=O)NCC#N + O (water) ⇌ CC(=O)OCNC(=O)O + N#CCN: 7.5 | -0.1
CC(=O)OCNC(=O)NCC#N + O (water) ⇌ CC(=O)OCNC(=O)NCC(N)=O: -94.7 | -46.9
[N-]=[N+]=CCCC(=O)O + CN (methylamine) ⇌ CNC(=O)CCC=[N+]=[N-] + O (water): -21.5 | -22.2
[N-]=[N+]=CCCC(=O)O + CO (methanol) ⇌ COC(=O)CCC=[N+]=[N-] + O (water): -20.7 | -15.6
[N-]=[N+]=CCCC(=O)O + C (methane) ⇌ CC=[N+]=[N-] + CCC(=O)O (propionic acid): 12.6 | 0.0
[N-]=[N+]=CCCC(=O)O + C (methane) ⇌ CC(=O)O (acetic acid) + CCC=[N+]=[N-]: 12.9 | 1.1
CC(CC=O)N[N+](=O)[O-] + OO (hydrogen peroxide) ⇌ CC(CC(=O)O)N[N+](=O)[O-] + O (water): -372.9 | -367.0
CC(CC=O)N[N+](=O)[O-] + C (methane) ⇌ CC (ethane) + O=CCCN[N+](=O)[O-]: 18.7 | 14.0
CC(CC=O)N[N+](=O)[O-] + CN (methylamine) ⇌ CN=CCC(C)N[N+](=O)[O-] + O (water): -23.6 | -18.9
CC(CC=O)N[N+](=O)[O-] + CO (methanol) ⇌ COC(O)CC(C)N[N+](=O)[O-]: -53.1 | 0.0
O=C(COC(F)(F)F)OO[N+](=O)[O-] + ClCl (chlorine) ⇌ O=C(OO[N+](=O)[O-])C(Cl)OC(F)(F)F + Cl (hydrogen chloride): -95.1 | -92.6
O=C(COC(F)(F)F)OO[N+](=O)[O-] + C (methane) ⇌ CC(=O)OO[N+](=O)[O-] (peroxyacetyl nitrate) + COC(F)(F)F: -16.0 | -30.2
O=C(COC(F)(F)F)OO[N+](=O)[O-] + C (methane) ⇌ CCOC(F)(F)F + O=COO[N+](=O)[O-]: 7.3 | -3.9